## Computed bond dissociation enthalpies (gas phase, 298.15 K, ±0.5 kcal/mol)

### CC(C)(C)c1cccc(C(=O)NCCO)c1

bond	radicals formed	bond dissociation enthalpy (kcal/mol)
C-H	CC(C)(C)c1c[c]cc(C(=O)NCCO)c1 + [H]	112.6
C-H	CC(C)(C)c1[c]ccc(C(=O)NCCO)c1 + [H]	111.6
C-H	CC(C)(C)c1cc[c]c(C(=O)NCCO)c1 + [H]	111.0
C-H	CC(C)(C)c1[c]c(C(=O)NCCO)ccc1 + [H]	110.7
O-H	CC(C)(C)c1cccc(C(=O)NCC[O])c1 + [H]	105.9
N-H	CC(C)(C)c1cccc(C(=O)[N]CCO)c1 + [H]	105.7
C-H	[CH2]C(C)(C)c1cccc(C(=O)NCCO)c1 + [H]	102.4
C-C	CC(C)(C)c1c[c]ccc1 + O=[C]NCCO	102.4
C-C	C[C](C)C + O=C(NCCO)c1c[c]ccc1	99.2
C-O	[CH2]CNC(=O)c1cccc(C(C)(C)C)c1 + [OH]	97.1
C-N	CC(C)(C)c1cccc(C([NH])=O)c1 + [CH2]CO	96.8
C-N	CC(C)(C)c1cccc([C]=O)c1 + [NH]CCO	96.6
C-H	CC(C)(C)c1cccc(C(=O)N[CH]CO)c1 + [H]	93.4
C-H	CC(C)(C)c1cccc(C(=O)NC[CH]O)c1 + [H]	92.4
C-C	[CH2]NC(=O)c1cccc(C(C)(C)C)c1 + [CH2]O	82.0
C-C	[CH3] + C[C](C)c1cccc(C(=O)NCCO)c1	76.1

### COC(=S)Cc1ccc(C)cc1

bond	radicals formed	bond dissociation enthalpy (kcal/mol)
C-H	COC(=S)Cc1[c]cc(C)cc1 + [H]	112.8
C-H	COC(=S)Cc1c[c]c(C)cc1 + [H]	112.4
C-C	COC(=S)Cc1cc[c]cc1 + [CH3]	103.3
C-H	[CH2]OC(=S)Cc1ccc(C)cc1 + [H]	99.4
C-O	C[O] + Cc1ccc(C[C]=S)cc1	96.5
C-C	[CH2]C(=S)OC + Cc1cc[c]cc1	92.4
C-H	[CH2]c1ccc(CC(=S)OC)cc1 + [H]	89.3
C-H	COC(=S)[CH]c1ccc(C)cc1 + [H]	81.2
C-C	CO[C]=S + [CH2]c1ccc(C)cc1	77.4
C-O	[CH3] + Cc1ccc(CC([O])=S)cc1	61.4

### CC(=O)OC(Br)CO

bond	radicals formed	bond dissociation enthalpy (kcal/mol)
O-H	CC(=O)OC(Br)C[O] + [H]	106.7
C-H	CC(=O)O[C](Br)CO + [H]	99.8
C-H	[CH2]C(=O)OC(Br)CO + [H]	98.5
C-C	[CH3] + O=[C]OC(Br)CO	96.0
C-O	C[C]=O + [O]C(Br)CO	95.9
C-O	[CH2]C(Br)OC(C)=O + [OH]	93.4
C-H	CC(=O)OC(Br)[CH]O + [H]	92.5
C-C	CC(=O)O[CH]Br + [CH2]O	89.2
C-O	CC([O])=O + OC[CH]Br	88.5
C-Br	CC(=O)O[CH]CO + [Br]	69.8